## Bond lengths and angles (computed, gas phase, atoms numbered as in the SMILES, hydrogens last)

### O=C[C@@H](O)/C=C\C(=O)CO

bond: length (Å)
O1=C2: 1.207
C2-C3: 1.521
C3-O4: 1.400
C3-C5: 1.503
C5=C6: 1.341
C6-C7: 1.471
C7=O8: 1.220
C7-C9: 1.510
C9-O10: 1.394

angle: value (degrees)
O1-C2-C3: 120.5
C2-C3-O4: 110.0
C2-C3-C5: 109.4
O4-C3-C5: 109.9
C3-C5-C6: 127.3
C5-C6-C7: 124.0
C6-C7-O8: 123.6
C6-C7-C9: 117.0
O8-C7-C9: 119.4
C7-C9-O10: 111.6

### OCC[C@@H]1NCCC[C@H](O[C@@H](O)c2cccc3cccnc23)N1

bond: length (Å)
O1-C2: 1.426
C2-C3: 1.519
C3-C4: 1.527
C4-N5: 1.441
N5-C6: 1.456
C6-C7: 1.523
C7-C8: 1.520
C8-C9: 1.526
C9-O10: 1.405
O10-C11: 1.435
C11-O12: 1.383
C11-C13: 1.506
C13:C14: 1.371
C14:C15: 1.413
C15:C16: 1.369
C16:C17: 1.416
C17:C18: 1.413
C18:C19: 1.369
C19:C20: 1.411
C20:N21: 1.315
N21:C22: 1.364
C9-N23: 1.473
N23-C4: 1.495
C22:C13: 1.423
C22:C17: 1.418

angle: value (degrees)
O1-C2-C3: 112.1
C2-C3-C4: 114.3
C3-C4-N5: 107.3
C3-C4-N23: 111.6
N5-C4-N23: 117.9
C4-N5-C6: 117.2
N5-C6-C7: 113.3
C6-C7-C8: 114.2
C7-C8-C9: 116.8
C8-C9-O10: 109.9
C8-C9-N23: 114.8
O10-C9-N23: 110.4
C9-O10-C11: 116.4
O10-C11-O12: 111.6

### C[Si](C)(C)[C@@H]1NC[C@H](O)[C@@H]2CC[C@]3(C(N)=O)COCC[C@]123

bond: length (Å)
C1-Si2: 1.873
Si2-C3: 1.867
Si2-C4: 1.878
Si2-C5: 1.917
C5-N6: 1.479
N6-C7: 1.453
C7-C8: 1.522
C8-O9: 1.424
C8-C10: 1.518
C10-C11: 1.528
C11-C12: 1.545
C12-C13: 1.548
C13-C14: 1.528
C14-N15: 1.359
C14=O16: 1.221
C13-C17: 1.533
C17-O18: 1.412
O18-C19: 1.417
C19-C20: 1.517
C20-C21: 1.542
C21-C5: 1.552
C21-C10: 1.549
C21-C13: 1.572

angle: value (degrees)
C1-Si2-C3: 106.5
C1-Si2-C4: 107.7
C1-Si2-C5: 119.9
C3-Si2-C4: 109.3
C3-Si2-C5: 103.4
C4-Si2-C5: 109.6
Si2-C5-N6: 100.8
Si2-C5-C21: 129.6
N6-C5-C21: 110.5
C5-N6-C7: 115.1
N6-C7-C8: 114.0
C7-C8-O9: 107.1
C7-C8-C10: 107.6
O9-C8-C10: 114.3

### N[C@@H]1C(=O)N[C@@H]1Cc1ccccc1

bond: length (Å)
N1-C2: 1.439
C2-C3: 1.548
C3=O4: 1.204
C3-N5: 1.368
N5-C6: 1.465
C6-C7: 1.519
C7-C8: 1.504
C8:C9: 1.396
C9:C10: 1.390
C10:C11: 1.391
C11:C12: 1.390
C12:C13: 1.391
C6-C2: 1.560
C13:C8: 1.395

angle: value (degrees)
N1-C2-C3: 120.8
N1-C2-C6: 118.0
C3-C2-C6: 85.4
C2-C3-O4: 135.8
C2-C3-N5: 90.9
O4-C3-N5: 133.3
C3-N5-C6: 96.1
N5-C6-C7: 114.6
N5-C6-C2: 86.9
C7-C6-C2: 116.1
C6-C7-C8: 111.1
C7-C8-C9: 120.6
C7-C8-C13: 120.7
C9-C8-C13: 118.6

### FC(F)(F)c1ccc([C@@H]2CC[C@@H]2[SiH3])cc1

bond: length (Å)
F1-C2: 1.343
C2-F3: 1.338
C2-F4: 1.338
C2-C5: 1.498
C5:C6: 1.392
C6:C7: 1.386
C7:C8: 1.398
C8-C9: 1.500
C9-C10: 1.541
C10-C11: 1.542
C11-C12: 1.557
C12-Si13: 1.874
C8:C14: 1.393
C14:C15: 1.391
C15:C5: 1.388
C12-C9: 1.565

angle: value (degrees)
F1-C2-F3: 106.7
F1-C2-F4: 106.7
F1-C2-C5: 111.5
F3-C2-F4: 107.4
F3-C2-C5: 112.1
F4-C2-C5: 112.1
C2-C5-C6: 120.0
C2-C5-C15: 119.8
C6-C5-C15: 120.2
C5-C6-C7: 119.6
C6-C7-C8: 121.1
C7-C8-C9: 119.4
C7-C8-C14: 118.5
C9-C8-C14: 122.1

### CC(=O)C=C=CCO

bond: length (Å)
C1-C2: 1.505
C2=O3: 1.213
C2-C4: 1.487
C4=C5: 1.313
C5=C6: 1.306
C6-C7: 1.505
C7-O8: 1.417

angle: value (degrees)
C1-C2-O3: 122.3
C1-C2-C4: 118.2
O3-C2-C4: 119.5
C2-C4-C5: 123.2
C4-C5-C6: 178.2
C5-C6-C7: 122.9
C6-C7-O8: 111.6